# Computed geometry (isolated molecules, Å, at the energy minimum)

22
C7H9F3O2S
C 1.18 -1.66 -0.54
H -0.33 -0.10 1.72
H -2.01 0.07 2.51
O 2.97 -2.51 1.16
H -0.58 -1.09 -1.59
C 3.62 -0.58 -0.53
C -0.95 1.18 -0.63
F -3.91 1.18 1.60
H 1.18 -2.70 -0.85
F -3.86 0.76 -0.51
S 2.42 -1.23 0.65
C -1.35 0.25 1.67
H -1.49 0.91 -1.54
H -0.72 2.24 -0.68
C 0.24 -0.81 -0.94
H 3.86 -1.36 -1.24
O 0.29 0.50 -0.58
C -1.79 0.88 0.59
C -3.20 1.37 0.49
F -3.24 2.69 0.21
H 3.18 0.29 -1.02
H 4.50 -0.29 0.05

Structure: C=C(CO/C=C\[S@](C)=O)C(F)(F)F

22
C7H14O
H -0.61 -0.30 1.50
H -1.52 0.55 0.26
C -0.54 0.11 0.49
H -0.07 -1.40 -2.60
H 2.29 0.05 0.06
C 0.06 2.30 1.42
H -1.10 -0.03 -2.21
H -1.49 -2.43 0.68
H 2.60 1.56 0.92
H -1.23 -2.93 -0.99
C -0.30 -1.04 -0.48
C 1.91 0.73 0.83
C -0.19 -0.56 -1.92
H 0.52 1.68 -0.51
H 0.66 0.11 -2.08
C 0.52 1.22 0.48
H 0.65 -1.53 -0.21
H -0.94 2.72 1.19
O 0.68 2.71 2.37
C -1.41 -2.07 -0.35
H -2.37 -1.63 -0.63
H 1.90 0.20 1.78

Structure: CC(C)C[C@H](C)C=O

41
C18H18F2N2S
N -0.80 -4.47 -3.30
H 2.50 -0.21 -1.06
H -0.20 -1.39 -3.06
C 0.45 2.07 0.37
H -4.22 1.95 2.74
H 2.12 -1.90 -2.44
C -1.85 3.15 1.44
H -1.15 -2.76 0.22
H -2.79 1.26 1.05
C -0.70 -3.40 -2.87
C -0.11 -3.00 -0.01
H -1.54 -1.72 -1.97
C 0.63 -2.95 1.31
H -5.35 3.31 2.60
H 0.78 -1.95 1.70
C 1.64 1.50 -0.17
C -0.73 1.28 0.44
H 1.74 -3.54 -1.91
C 0.43 -2.04 -1.09
C -4.49 2.82 2.15
H 2.71 3.38 -0.18
C 4.10 1.82 -0.31
H -0.57 4.89 1.65
H 4.30 0.76 -0.31
S -3.17 4.04 2.16
C 1.80 -2.50 -1.59
H -0.08 -4.02 -0.37
C -1.89 1.86 0.99
N 0.47 3.36 0.81
C -0.56 -2.07 -2.28
H -1.62 -0.62 0.04
C -0.62 3.86 1.31
H -4.74 2.53 1.13
H 2.55 -2.44 -0.81
F 1.85 -3.54 1.20
C 1.60 0.20 -0.63
C 0.44 -0.60 -0.57
C -0.70 -0.05 -0.03
C 2.86 2.31 -0.23
H 4.95 2.48 -0.36
F -0.07 -3.67 2.23

Structure: C=Cc1cc([C@](C)(CC#N)CC(F)F)cc2cc(SC)cnc12

38
C13H20N4O
C -1.09 0.33 0.21
H -2.02 0.42 -2.34
C 3.87 -1.29 1.41
H 4.45 -2.06 1.92
H 0.57 -2.52 -0.75
H -4.89 1.21 0.60
H -1.71 -1.41 -0.83
H 2.12 -2.47 1.71
O 4.72 -0.80 0.38
H -0.10 -2.23 0.85
C -0.79 -0.86 -0.66
H -3.74 0.27 -2.70
H 4.25 -0.10 -0.07
H -4.59 2.47 -0.61
C 2.16 1.08 -1.09
H 3.66 -0.50 2.14
H -3.01 1.87 -2.49
H 2.54 1.46 -2.02
H 1.01 -0.49 2.39
C 0.29 -1.74 -0.05
N -2.56 2.00 1.10
C -0.21 0.74 1.19
H 2.37 -0.91 -1.68
C 2.58 -1.91 0.89
N -0.49 1.74 2.05
C -2.30 1.05 0.18
C 1.53 -0.92 0.35
C -4.61 1.39 -0.44
C -3.00 0.84 -2.14
H 1.86 1.81 -0.34
H -0.44 -0.52 -1.64
H -5.34 0.93 -1.10
C 1.11 0.06 1.44
H 1.86 0.83 1.62
H 2.84 -2.63 0.11
N -1.66 2.32 2.01
C 2.06 -0.24 -0.88
N -3.32 0.77 -0.72

Structure: C=C[C@]1(CCO)CCc2c(nnnc2N(C)C)C1

26
C8H17N
H -0.39 -2.04 2.37
C -0.35 -0.37 -1.01
C -0.77 -1.05 2.61
H 1.44 0.32 -0.14
H 1.41 -0.30 -3.13
H -1.85 -1.13 2.80
H -0.46 1.56 2.75
H -2.04 1.22 2.03
C 0.76 1.82 -1.52
C -0.40 -1.74 -0.39
H 0.28 1.88 -2.50
H 0.52 -2.08 0.06
H -0.73 1.89 1.04
C -1.06 -0.59 0.30
C -0.95 1.20 1.85
H 2.03 -1.37 -1.88
H 2.84 0.17 -2.21
H -2.15 -0.56 0.27
H -1.01 -2.51 -0.84
H -1.01 -0.22 -1.86
H 0.13 2.35 -0.80
H 1.71 2.34 -1.58
C 0.97 0.36 -1.12
N -0.48 -0.13 1.52
C 1.87 -0.33 -2.14
H -0.29 -0.69 3.52

Structure: CC(C)[C@H]1C[C@H]1N(C)C

26
C8H17N
H 0.69 -1.41 -0.10
C -0.82 -0.49 -1.45
H 1.16 2.43 0.91
C -0.27 -0.88 -0.11
H 1.71 0.46 -1.35
H 2.74 2.15 0.17
C 1.08 1.21 -0.87
N -1.20 -1.27 0.91
H -0.42 0.06 2.32
H -1.99 -2.84 -0.21
C 0.87 2.36 -1.85
H 0.23 3.12 -1.41
H 1.95 0.86 1.09
C -1.57 -2.66 0.78
H -2.32 -2.92 1.52
C -0.66 -1.00 2.23
H 0.40 2.01 -2.76
C -0.23 0.55 -0.53
H -1.40 -1.25 2.99
H -1.89 -0.52 -1.55
H -0.25 -0.76 -2.33
H 0.25 -1.58 2.43
H -0.70 -3.34 0.91
H 1.82 2.83 -2.11
H -0.96 1.19 -0.03
C 1.78 1.69 0.40

Structure: CC(C)[C@H]1C[C@@H]1N(C)C